Bond strengths, computed (isolated molecules, 298.15 K, from a machine-learned potential, ±0.02 eV)

N#CCC(Cc1ccc(N)cc1)C(=O)O

bond  radicals formed                                     bond dissociation enthalpy (eV)
C-C   [C]#N + [CH2]C(Cc1ccc(N)cc1)C(=O)O                  5.262
C-H   N#CCC(Cc1c[c]c(N)cc1)C(=O)O + [H] (hydrogen atom)   4.878
C-H   N#CCC(Cc1[c]cc(N)cc1)C(=O)O + [H] (hydrogen atom)   4.866
O-H   N#CCC(Cc1ccc(N)cc1)C([O])=O + [H] (hydrogen atom)   4.741
C-O   N#CCC([C]=O)Cc1ccc(N)cc1 + [OH] (hydroxyl radical)  4.735
C-C   [CH2]C(CC#N)C(=O)O + Nc1cc[c]cc1                    4.556
C-N   N#CCC(Cc1cc[c]cc1)C(=O)O + [NH2] (amino radical)    4.532
C-H   N#C[CH]C(Cc1ccc(N)cc1)C(=O)O + [H] (hydrogen atom)  4.047
C-C   N#CC[CH]Cc1ccc(N)cc1 + O=[C]O                       3.965
C-H   N#CC[C](Cc1ccc(N)cc1)C(=O)O + [H] (hydrogen atom)   3.959
N-H   N#CCC(Cc1ccc([NH])cc1)C(=O)O + [H] (hydrogen atom)  3.952
C-H   N#CCC([CH]c1ccc(N)cc1)C(=O)O + [H] (hydrogen atom)  3.864
C-C   [CH2]C#N + Nc1ccc(C[CH]C(=O)O)cc1                   3.304
C-C   N#CC[CH]C(=O)O + [CH2]c1ccc(N)cc1                   3.157

CN(C)C(N)Cc1ccc(Cl)cc1

bond  radicals formed                                   bond dissociation enthalpy (eV)
C-H   CN(C)C(N)Cc1c[c]c(Cl)cc1 + [H] (hydrogen atom)    4.954
C-H   CN(C)C(N)Cc1[c]cc(Cl)cc1 + [H] (hydrogen atom)    4.886
C-C   [CH2]C(N)N(C)C + Clc1cc[c]cc1                     4.524
N-H   CN(C)C([NH])Cc1ccc(Cl)cc1 + [H] (hydrogen atom)   4.380
C-Cl  CN(C)C(N)Cc1cc[c]cc1 + [Cl] (chlorine atom)       4.213
C-H   [CH2]N(C)C(N)Cc1ccc(Cl)cc1 + [H] (hydrogen atom)  4.008
C-H   CN(C)[C](N)Cc1ccc(Cl)cc1 + [H] (hydrogen atom)    3.962
C-H   CN(C)C(N)[CH]c1ccc(Cl)cc1 + [H] (hydrogen atom)   3.866
C-N   CN(C)[CH]Cc1ccc(Cl)cc1 + [NH2] (amino radical)    3.555
C-N   [CH3] (methyl radical) + C[N]C(N)Cc1ccc(Cl)cc1    3.380
C-N   C[N]C + N[CH]Cc1ccc(Cl)cc1                        3.245
C-C   CN(C)[CH]N + [CH2]c1ccc(Cl)cc1                    3.064

CC(=O)CC(=O)c1ccccc1

bond  radicals formed                                 bond dissociation enthalpy (eV)
C-H   CC(=O)CC(=O)c1cc[c]cc1 + [H] (hydrogen atom)    4.890
C-H   CC(=O)CC(=O)c1c[c]ccc1 + [H] (hydrogen atom)    4.890
C-H   CC(=O)CC(=O)c1[c]cccc1 + [H] (hydrogen atom)    4.888
C-C   CC(=O)C[C]=O + [c]1ccccc1 (phenyl radical)      4.292
C-H   [CH2]C(=O)CC(=O)c1ccccc1 + [H] (hydrogen atom)  4.161
C-H   CC(=O)[CH]C(=O)c1ccccc1 + [H] (hydrogen atom)   4.003
C-C   [CH3] (methyl radical) + O=[C]CC(=O)c1ccccc1    3.731
C-C   [CH2]C(C)=O + O=[C]c1ccccc1                     3.379
C-C   C[C]=O (acetyl radical) + [CH2]C(=O)c1ccccc1    3.363

O=[N+]([O-])C=CCBr

bond  radicals formed                              bond dissociation enthalpy (eV)
C-H   O=[N+]([O-])[C]=CCBr + [H] (hydrogen atom)   5.085
C-H   O=[N+]([O-])C=[C]CBr + [H] (hydrogen atom)   4.769
C-C   [CH]=C[N+](=O)[O-] + [CH2]Br                 4.438
C-H   O=[N+]([O-])C=C[CH]Br + [H] (hydrogen atom)  3.627
C-N   O=[N+][O-] + [CH]=CCBr                       3.062
C-Br  [CH2]C=C[N+](=O)[O-] + [Br] (bromine atom)   2.302

O=CC=Cc1ccc(Cl)cc1

bond  radicals formed                               bond dissociation enthalpy (eV)
C-C   [CH]=CC=O + Clc1cc[c]cc1                      5.163
C-H   O=CC=Cc1c[c]c(Cl)cc1 + [H] (hydrogen atom)    4.978
C-H   O=CC=Cc1[c]cc(Cl)cc1 + [H] (hydrogen atom)    4.891
C-H   O=C[C]=Cc1ccc(Cl)cc1 + [H] (hydrogen atom)    4.883
C-H   O=CC=[C]c1ccc(Cl)cc1 + [H] (hydrogen atom)    4.543
C-C   [CH]=O (formyl radical) + [CH]=Cc1ccc(Cl)cc1  4.253
C-Cl  O=CC=Cc1cc[c]cc1 + [Cl] (chlorine atom)       4.205
C-H   O=[C]C=Cc1ccc(Cl)cc1 + [H] (hydrogen atom)    3.926

CN(C)c1ccnc(Cl)n1

bond  radicals formed                              bond dissociation enthalpy (eV)
C-H   CN(C)c1[c]cnc(Cl)n1 + [H] (hydrogen atom)    4.922
C-H   CN(C)c1c[c]nc(Cl)n1 + [H] (hydrogen atom)    4.680
C-N   C[N]C + Clc1n[c]ccn1                         4.386
C-Cl  CN(C)c1ccn[c]n1 + [Cl] (chlorine atom)       4.054
C-H   [CH2]N(C)c1ccnc(Cl)n1 + [H] (hydrogen atom)  3.974
C-N   [CH3] (methyl radical) + C[N]c1ccnc(Cl)n1    3.473